# Deprotonation enthalpies, computed (gas phase, 298.15 K, from a machine-learned potential, ±0.5 kcal/mol)

## CC(C)NC(CN)C(=O)O

| ion formed | atom | deprotonation enthalpy (kcal/mol) |
| --- | --- | --- |
| CC(C)NC(CN)C(=O)[O-] | O | 338.4 |
| CC(C)N[C-](CN)C(=O)O | C | 363.9 |

## CCC(NC1CC1)C(=O)O

| ion formed | atom | deprotonation enthalpy (kcal/mol) |
| --- | --- | --- |
| CCC(NC1CC1)C(=O)[O-] | O | 339.6 |
| CC[C-](NC1CC1)C(=O)O | C | 368.8 |